# Calculated tautomeric equilibria (isolated molecules, 298.15 K, machine-learned potential, ±0.4 kcal/mol)

{"tautomer_a": "CC(O)CC(=N)O", "tautomer_b": "CC(O)CC(N)=O", "delta_h_a_to_b_kcal_per_mol": -13.7, "delta_g_a_to_b_kcal_per_mol": -14.2, "b_at_equilibrium": ">99"}
{"tautomer_a": "CC(O)C=C(N)O", "tautomer_b": "CC(O)CC(N)=O", "delta_h_a_to_b_kcal_per_mol": -22.6, "delta_g_a_to_b_kcal_per_mol": -23.1, "b_at_equilibrium": ">99"}
{"tautomer_a": "CCC(O)C=CO", "tautomer_b": "CCC(O)CC=O", "delta_h_a_to_b_kcal_per_mol": -8.7, "delta_g_a_to_b_kcal_per_mol": -9.0, "b_at_equilibrium": ">99"}
{"tautomer_a": "C=C(O)OC(O)CC", "tautomer_b": "CCC(O)OC(C)=O", "delta_h_a_to_b_kcal_per_mol": -27.6, "delta_g_a_to_b_kcal_per_mol": -28.1, "b_at_equilibrium": ">99"}
{"tautomer_a": "COC(O)C(=O)CN", "tautomer_b": "COC(=O)C(O)CN", "delta_h_a_to_b_kcal_per_mol": -15.5, "delta_g_a_to_b_kcal_per_mol": -14.5, "b_at_equilibrium": ">99"}
{"tautomer_a": "COC(O)C(O)C=N", "tautomer_b": "COC(=O)C(O)CN", "delta_h_a_to_b_kcal_per_mol": -20.9, "delta_g_a_to_b_kcal_per_mol": -21.0, "b_at_equilibrium": ">99"}
{"tautomer_a": "COC(O)=C(O)CN", "tautomer_b": "COC(=O)C(O)CN", "delta_h_a_to_b_kcal_per_mol": -25.6, "delta_g_a_to_b_kcal_per_mol": -25.4, "b_at_equilibrium": ">99"}
{"tautomer_a": "COC(O)C(O)=CN", "tautomer_b": "COC(=O)C(O)CN", "delta_h_a_to_b_kcal_per_mol": -22.0, "delta_g_a_to_b_kcal_per_mol": -21.5, "b_at_equilibrium": ">99"}
{"tautomer_a": "COC(O)=CC(C)O", "tautomer_b": "COC(=O)CC(C)O", "delta_h_a_to_b_kcal_per_mol": -27.4, "delta_g_a_to_b_kcal_per_mol": -27.0, "b_at_equilibrium": ">99"}
{"tautomer_a": "COC(O)=CCO", "tautomer_b": "COC(=O)CCO", "delta_h_a_to_b_kcal_per_mol": -27.1, "delta_g_a_to_b_kcal_per_mol": -26.5, "b_at_equilibrium": ">99"}
{"tautomer_a": "C=C(O)OCC(O)OC", "tautomer_b": "COC(O)COC(C)=O", "delta_h_a_to_b_kcal_per_mol": -27.8, "delta_g_a_to_b_kcal_per_mol": -27.6, "b_at_equilibrium": ">99"}
{"tautomer_a": "COC(O)C=[N+]([O-])O", "tautomer_b": "COC(O)C[N+](=O)[O-]", "delta_h_a_to_b_kcal_per_mol": -13.4, "delta_g_a_to_b_kcal_per_mol": -13.3, "b_at_equilibrium": ">99"}
{"tautomer_a": "COCC(O)CC(=N)O", "tautomer_b": "COCC(O)CC(N)=O", "delta_h_a_to_b_kcal_per_mol": -11.9, "delta_g_a_to_b_kcal_per_mol": -12.4, "b_at_equilibrium": ">99"}
{"tautomer_a": "COCC(O)C=C(N)O", "tautomer_b": "COCC(O)CC(N)=O", "delta_h_a_to_b_kcal_per_mol": -22.0, "delta_g_a_to_b_kcal_per_mol": -22.3, "b_at_equilibrium": ">99"}
{"tautomer_a": "COCC(O)C=[N+]([O-])O", "tautomer_b": "COCC(O)C[N+](=O)[O-]", "delta_h_a_to_b_kcal_per_mol": -12.8, "delta_g_a_to_b_kcal_per_mol": -12.6, "b_at_equilibrium": ">99"}
{"tautomer_a": "COCC=C(O)CO", "tautomer_b": "COCCC(O)C=O", "delta_h_a_to_b_kcal_per_mol": -8.2, "delta_g_a_to_b_kcal_per_mol": -8.2, "b_at_equilibrium": ">99"}
{"tautomer_a": "COCCC(=O)CO", "tautomer_b": "COCCC(O)C=O", "delta_h_a_to_b_kcal_per_mol": 2.5, "delta_g_a_to_b_kcal_per_mol": 3.0, "b_at_equilibrium": "<1"}
{"tautomer_a": "COCCC(O)=CO", "tautomer_b": "COCCC(O)C=O", "delta_h_a_to_b_kcal_per_mol": -4.7, "delta_g_a_to_b_kcal_per_mol": -4.8, "b_at_equilibrium": ">99"}
{"tautomer_a": "CSCC(O)C=C(O)O", "tautomer_b": "CSCC(O)CC(=O)O", "delta_h_a_to_b_kcal_per_mol": -23.3, "delta_g_a_to_b_kcal_per_mol": -23.5, "b_at_equilibrium": ">99"}